**Computed conformers (gas phase, atoms numbered as in the SMILES, hydrogens last, ±0.1 kcal/mol)**

O=C(O)[C@@H](CCO)CB(O)O

conformer: shape | energy above the lowest (kcal/mol)
1: O1-C2-O3-H12 1°; O1-C2-C4-C5 150°; C2-C4-C5-C6 -63°; C4-C5-C6-O7 -179°; C5-C6-O7-H18 -178°; hydrogen bond O11-H···O1 1.89 Å | 0.00
2: O1-C2-O3-H12 1°; O1-C2-C4-C5 72°; C2-C4-C5-C6 -177°; C4-C5-C6-O7 56°; C5-C6-O7-H18 176° | 2.65
3: O1-C2-O3-H12 1°; O1-C2-C4-C5 83°; C2-C4-C5-C6 -60°; C4-C5-C6-O7 -174°; C5-C6-O7-H18 -175° | 2.71
4: O1-C2-O3-H12 1°; O1-C2-C4-C5 108°; C2-C4-C5-C6 -178°; C4-C5-C6-O7 170°; C5-C6-O7-H18 171° | 6.97

CP(C)[C@@]1(Cl)[C@@H](C(=O)O)[C@H]2[C@@H]3CCS[C@]231

1: C1-P2-C4-Cl5 -39°; C4-C6-C7-O8 114°; C6-C7-O9-H23 179° | 0.00
2: C1-P2-C4-Cl5 51°; C4-C6-C7-O8 26°; C6-C7-O9-H23 -177° | 2.65
3: C1-P2-C4-Cl5 -44°; C4-C6-C7-O8 -62°; C6-C7-O9-H23 -5° | 3.43
4: C1-P2-C4-Cl5 -47°; C4-C6-C7-O8 -162°; C6-C7-O9-H23 -7° | 4.32
5: C1-P2-C4-Cl5 -176°; C4-C6-C7-O8 82°; C6-C7-O9-H23 -180° | 5.12

C[Si](C)(C)CCCC1CC1

1: C1-Si2-C5-C6 60°; Si2-C5-C6-C7 -179°; C5-C6-C7-C8 180°; C6-C7-C8-C9 154° | 0.00
2: C1-Si2-C5-C6 -60°; Si2-C5-C6-C7 178°; C5-C6-C7-C8 65°; C6-C7-C8-C9 150° | 0.34
3: C1-Si2-C5-C6 -179°; Si2-C5-C6-C7 179°; C5-C6-C7-C8 65°; C6-C7-C8-C9 -92° | 0.56
4: C1-Si2-C5-C6 81°; Si2-C5-C6-C7 -65°; C5-C6-C7-C8 -176°; C6-C7-C8-C9 -85° | 0.89
5: C1-Si2-C5-C6 -160°; Si2-C5-C6-C7 -61°; C5-C6-C7-C8 -58°; C6-C7-C8-C9 -79° | 0.93

CSc1nnccc1OCS(C)(=O)=O

1: C1-S2-C3-N4 -1°; C7-C8-O9-C10 -10°; C8-O9-C10-S11 91°; O9-C10-S11-C12 55° | 0.00
2: C1-S2-C3-N4 1°; C7-C8-O9-C10 -3°; C8-O9-C10-S11 177°; O9-C10-S11-C12 53° | 1.46
3: C1-S2-C3-N4 4°; C7-C8-O9-C10 -103°; C8-O9-C10-S11 99°; O9-C10-S11-C12 63° | 1.77